## Bond lengths and angles, computed (isolated molecules, atoms numbered as in the SMILES, hydrogens last)

### O=CN(CO)C[C@H]1CO1

| bond | length (Å) |
| --- | --- |
| O1=C2 | 1.214 |
| C2-N3 | 1.361 |
| N3-C4 | 1.446 |
| C4-O5 | 1.399 |
| N3-C6 | 1.447 |
| C6-C7 | 1.507 |
| C7-C8 | 1.455 |
| C8-O9 | 1.444 |
| O9-C7 | 1.436 |

| angle | value (degrees) |
| --- | --- |
| O1-C2-N3 | 124.7 |
| C2-N3-C4 | 120.0 |
| C2-N3-C6 | 118.8 |
| C4-N3-C6 | 120.8 |
| N3-C4-O5 | 114.1 |
| N3-C6-C7 | 115.0 |
| C6-C7-C8 | 123.2 |
| C6-C7-O9 | 116.9 |
| C8-C7-O9 | 60.0 |
| C7-C8-O9 | 59.4 |
| C8-O9-C7 | 60.7 |

### Nc1ccc(/C=N/O)c(N)c1

| bond | length (Å) |
| --- | --- |
| N1-C2 | 1.392 |
| C2:C3 | 1.401 |
| C3:C4 | 1.379 |
| C4:C5 | 1.401 |
| C5-C6 | 1.450 |
| C6=N7 | 1.283 |
| N7-O8 | 1.407 |
| C5:C9 | 1.413 |
| C9-N10 | 1.372 |
| C9:C11 | 1.398 |
| C11:C2 | 1.389 |

| angle | value (degrees) |
| --- | --- |
| N1-C2-C3 | 120.1 |
| N1-C2-C11 | 120.3 |
| C3-C2-C11 | 119.5 |
| C2-C3-C4 | 119.1 |
| C3-C4-C5 | 122.5 |
| C4-C5-C6 | 117.4 |
| C4-C5-C9 | 118.2 |
| C6-C5-C9 | 124.4 |
| C5-C6-N7 | 124.1 |
| C6-N7-O8 | 109.9 |
| C5-C9-N10 | 121.1 |
| C5-C9-C11 | 119.1 |
| N10-C9-C11 | 119.7 |
| C9-C11-C2 | 121.6 |

### C#CCCC[C@H](Br)[N+](=O)[O-]

| bond | length (Å) |
| --- | --- |
| C1#C2 | 1.206 |
| C2-C3 | 1.462 |
| C3-C4 | 1.534 |
| C4-C5 | 1.527 |
| C5-C6 | 1.512 |
| C6-Br7 | 1.924 |
| C6-N8 | 1.507 |
| N8=O9 | 1.222 |
| N8-O10 | 1.216 |

| angle | value (degrees) |
| --- | --- |
| C1-C2-C3 | 178.0 |
| C2-C3-C4 | 112.6 |
| C3-C4-C5 | 114.3 |
| C4-C5-C6 | 112.9 |
| C5-C6-Br7 | 111.9 |
| C5-C6-N8 | 109.6 |
| Br7-C6-N8 | 108.5 |
| C6-N8-O9 | 116.1 |
| C6-N8-O10 | 117.9 |
| O9-N8-O10 | 126.0 |

### CC(=O)N[C@H](O)C[C@@H]1CNc2ncccc21

| bond | length (Å) |
| --- | --- |
| C1-C2 | 1.505 |
| C2=O3 | 1.224 |
| C2-N4 | 1.356 |
| N4-C5 | 1.451 |
| C5-O6 | 1.407 |
| C5-C7 | 1.511 |
| C7-C8 | 1.531 |
| C8-C9 | 1.543 |
| C9-N10 | 1.466 |
| N10-C11 | 1.387 |
| C11:N12 | 1.320 |
| N12:C13 | 1.347 |
| C13:C14 | 1.385 |
| C14:C15 | 1.403 |
| C15:C16 | 1.375 |
| C16-C8 | 1.508 |
| C16:C11 | 1.405 |

| angle | value (degrees) |
| --- | --- |
| C1-C2-O3 | 122.1 |
| C1-C2-N4 | 116.8 |
| O3-C2-N4 | 121.1 |
| C2-N4-C5 | 119.3 |
| N4-C5-O6 | 111.5 |
| N4-C5-C7 | 109.7 |
| O6-C5-C7 | 108.4 |
| C5-C7-C8 | 112.9 |
| C7-C8-C9 | 110.7 |
| C7-C8-C16 | 111.9 |
| C9-C8-C16 | 100.8 |
| C8-C9-N10 | 103.4 |
| C9-N10-C11 | 107.1 |
| N10-C11-N12 | 123.8 |

### CC(=O)C/C=C/c1cccc(CN)c1

| bond | length (Å) |
| --- | --- |
| C1-C2 | 1.506 |
| C2=O3 | 1.210 |
| C2-C4 | 1.522 |
| C4-C5 | 1.500 |
| C5=C6 | 1.338 |
| C6-C7 | 1.468 |
| C7:C8 | 1.400 |
| C8:C9 | 1.385 |
| C9:C10 | 1.394 |
| C10:C11 | 1.391 |
| C11-C12 | 1.508 |
| C12-N13 | 1.461 |
| C11:C14 | 1.394 |
| C14:C7 | 1.396 |

| angle | value (degrees) |
| --- | --- |
| C1-C2-O3 | 122.5 |
| C1-C2-C4 | 116.2 |
| O3-C2-C4 | 121.2 |
| C2-C4-C5 | 108.9 |
| C4-C5-C6 | 123.7 |
| C5-C6-C7 | 126.6 |
| C6-C7-C8 | 122.9 |
| C6-C7-C14 | 118.4 |
| C8-C7-C14 | 118.6 |
| C7-C8-C9 | 120.2 |
| C8-C9-C10 | 120.4 |
| C9-C10-C11 | 120.3 |
| C10-C11-C12 | 120.5 |
| C10-C11-C14 | 118.9 |